Computed geometry (gas phase, Å, at the energy minimum)

**NC[C@@H]1CCC[C@H](/C=C\c2cnsn2)C1, C11H17N3S**

32
NC[C@@H]1CCC[C@H](/C=C\c2cnsn2)C1
C -2.607 1.406 -1.654
C 1.146 -0.089 1.254
C -3.800 2.021 -2.140
H 1.611 0.707 3.836
C -1.611 0.791 -2.525
H 1.894 -1.870 2.203
H 3.120 0.733 1.336
S -3.833 2.247 0.215
N 2.424 0.484 3.276
H 0.040 -0.379 -2.964
H 0.992 -3.471 0.503
C 0.763 0.397 -0.141
H -0.523 -2.609 -1.285
C 1.640 -1.532 1.200
H -4.090 2.087 -3.179
H 0.243 -0.058 1.877
H 1.115 -2.004 -1.488
H 0.366 1.412 -0.094
H -1.177 -0.483 -0.175
N -2.510 1.478 -0.328
H 1.846 1.877 1.749
C -0.278 -0.520 -0.795
C 0.233 -1.960 -0.838
H -0.289 -2.481 1.178
H 1.661 0.426 -0.771
H -1.724 1.036 -3.574
H 3.189 1.027 3.651
N -4.579 2.527 -1.204
C -0.613 -0.031 -2.168
H 2.564 -1.558 0.610
C 0.609 -2.450 0.555
C 2.178 0.839 1.879

Rotational constants (GHz): 0.887, 0.273, 0.232

**NCC/C=N\CS, C4H10N2S**

17
NCC/C=N\CS
H 0.533 -2.141 -0.113
C 0.028 -1.186 -0.258
H 0.455 0.205 1.975
C 1.806 0.398 0.452
C 0.912 -0.055 -0.699
H 0.333 0.789 -1.066
H 2.466 1.187 0.097
H -3.154 -0.795 -1.997
N 0.984 0.945 1.530
H 1.568 1.354 2.246
H 1.537 -0.416 -1.518
C -1.964 0.056 -0.152
H -2.855 -0.008 0.464
H 2.441 -0.439 0.768
N -1.219 -1.183 -0.001
H -1.399 0.941 0.143
S -2.471 0.348 -1.871

Rotational constants (GHz): 4.052, 1.064, 1.054

**CC(C)OCc1cnnc2c1CCC2, C11H16N2O**

30
CC(C)OCc1cnnc2c1CCC2
H 2.334 -1.306 0.149
C 1.311 0.054 -1.833
H 0.087 1.745 1.821
C 2.542 -0.506 -2.521
C -2.962 0.273 1.850
H -3.597 0.491 0.989
C -0.714 -0.170 1.181
O 1.639 0.536 -0.527
C 0.725 1.227 -2.587
H -0.908 1.796 0.382
C -0.001 -2.358 0.756
H 0.551 -0.731 -1.739
N -1.192 -2.878 1.040
H 0.465 0.935 -3.603
C -1.947 -0.768 1.465
C 0.320 -0.996 0.802
H 2.983 -1.326 -1.957
C 1.689 -0.476 0.457
H -3.607 -0.057 2.661
H -1.812 1.427 3.265
H 1.451 2.038 -2.631
N -2.195 -2.066 1.400
H 2.283 -0.885 -3.510
C -2.078 1.481 2.209
H 0.750 -3.087 0.473
H -2.574 2.433 2.038
H 2.141 -0.012 1.334
H -0.172 1.592 -2.089
H 3.290 0.278 -2.633
C -0.802 1.318 1.358

Rotational constants (GHz): 1.107, 0.483, 0.394

**COCNS(=O)(=O)c1cccc(SC)c1, C9H13NO3S2**

28
COCNS(=O)(=O)c1cccc(SC)c1
O -2.085 -1.809 0.358
H -1.185 0.454 0.776
C 2.365 -0.421 2.028
N -0.348 -2.388 -1.274
S -0.744 -2.295 0.316
H -2.158 2.266 1.771
C 0.288 -1.063 1.044
C -1.513 2.914 1.182
H 0.681 1.570 -2.749
H 3.352 -0.669 2.391
H -1.057 1.205 -2.670
C -0.187 0.242 1.125
H -0.056 0.490 -3.953
O 0.258 -0.274 -2.049
C -0.676 -1.324 -2.171
C 1.916 0.887 2.108
H -1.860 3.940 1.275
H -0.664 -1.719 -3.192
H -1.684 -0.980 -1.932
C -0.067 0.800 -2.904
C 0.633 1.230 1.660
H 2.554 1.654 2.527
H 1.878 -2.445 1.443
S 0.165 2.915 1.819
H -1.538 2.624 0.134
O -0.366 -3.553 0.866
H 0.546 -2.834 -1.423
C 1.551 -1.417 1.494

Rotational constants (GHz): 0.641, 0.366, 0.302

**Cc1nc2ccc(C(=O)O)cc2[nH]1, C9H8N2O2**

21
Cc1nc2ccc(C(=O)O)cc2[nH]1
N 0.996 2.044 0.074
C 0.881 -1.406 1.450
C 0.035 3.664 -1.542
O -0.032 -3.987 1.710
H 1.328 -2.077 2.167
H -1.596 -1.463 -0.904
H 2.151 0.263 1.946
C 0.733 0.722 0.390
H -1.398 1.306 -1.899
O -1.554 -3.743 0.090
H 0.776 4.331 -1.116
H -0.955 4.096 -1.399
C 0.142 2.343 -0.872
N -0.675 1.293 -1.204
C -0.171 -1.881 0.644
C 1.343 -0.107 1.332
H 0.214 3.573 -2.613
H -0.440 -4.861 1.690
C -0.670 -3.269 0.761
C -0.791 -1.068 -0.301
C -0.317 0.229 -0.404

Rotational constants (GHz): 2.551, 0.435, 0.372

**Nc1ccc(Cl)o1, C4H4ClNO**

11
Nc1ccc(Cl)o1
N -1.608 -1.270 -0.311
C 1.249 0.633 -0.725
O 0.337 -0.312 -1.102
H 1.519 1.886 1.018
Cl 2.502 0.934 -1.824
C -0.224 0.441 0.930
H -2.110 -1.493 0.532
H -0.752 0.569 1.857
H -1.325 -2.110 -0.791
C -0.548 -0.410 -0.076
C 0.960 1.133 0.493

Rotational constants (GHz): 6.110, 1.438, 1.166